Computed enthalpies of isomers (gas phase, 298.15 K)

**C11H14S (±0.5 kcal/mol)**

isomer,ΔH relative to the lowest isomer listed (kcal/mol)
CCc1cccc(/C=C/CS)c1,0.0
C=Cc1ccc(C(C)C)c(S)c1,0.6
C=C(C)Cc1cccc(SC)c1,2.2
c1ccc(CCC[C@@H]2CS2)cc1,2.6
CS[C@@H]1CC[C@H]1c1ccccc1,8.3
CSc1cccc(C2CCC2)c1,10.9
C=C(/C=C/C(C)C)c1cccs1,15.2
C=C(C)[C@@H]1CC[C@H]1c1cccs1,21.8
CC#Cc1ccc(C(C)(C)C)s1,24.0
CC/C=C/[C@@H]1C[C@@H]1c1cccs1,26.5
c1csc([C@@H]2C[C@@H]2C2CCC2)c1,32.8
C=C[C@@H](C#CC)S/C=C/C(=C)C,66.8

**C9H14N2O3 (±0.2 kcal/mol)**

isomer,ΔH relative to the lowest isomer listed (kcal/mol)
C=C[C@@H](N/C=C\NC(C)=O)OC(C)=O,0.0
C=C[C@@H](N/C=C/NC(C)=O)OC(C)=O,1.9

**C9H12O2 (±0.5 kcal/mol)**

isomer,ΔH relative to the lowest isomer listed (kcal/mol)
Cc1ccc(C(C)(O)O)cc1,0.0
Cc1cccc(CCO)c1O,6.0
CC(=O)c1ccc(C(C)C)o1,16.7
C#CC[C@@H](O)C(=O)CC(=C)C,63.8

**C8H12O3 (±0.2 kcal/mol)**

isomer,ΔH relative to the lowest isomer listed (kcal/mol)
CO[C@@H]1C[C@@H](C=O)CCC1=O,0.0
CO[C@@H]1C[C@H](C=O)CCC1=O,0.9

**C14H25NO2S (±0.3 kcal/mol)**

isomer,ΔH relative to the lowest isomer listed (kcal/mol)
CCO[C@@H]1CCS[C@@H](C(=O)NC2CCCCC2)C1,0.0
CCO[C@@H]1CCS[C@H](C(=O)NC2CCCCC2)C1,5.0

**C12H13NO3S (±0.3 kcal/mol)**

isomer,ΔH relative to the lowest isomer listed (kcal/mol)
Cc1ccc([C@@H]2C(=O)NC(=O)[C@H]2[S@](C)=O)cc1,0.0
Cc1ccc([C@@H]2C(=O)NC(=O)[C@H]2[S@@](C)=O)cc1,0.6
Cc1ccc([C@@H]2C(=O)NC(=O)[C@@H]2[S@](C)=O)cc1,1.4
Cc1ccc([C@@H]2C(=O)NC(=O)[C@@H]2[S@@](C)=O)cc1,3.2